Calculated conformers (isolated molecules, atoms numbered as in the SMILES, hydrogens last, ±0.004 eV):

N[C@@H](Cc1ccccc1)C(=O)NCS

| conformer | shape | energy above the lowest (eV) |
| --- | --- | --- |
| 1 | H15-N1-C2-C3 162°; N1-C2-C3-C4 -63°; C2-C3-C4-C5 105°; N1-C2-C10-O11 169°; C2-C10-N12-C13 -170° | 0.000 |
| 2 | H15-N1-C2-C3 71°; N1-C2-C3-C4 -63°; C2-C3-C4-C5 97°; N1-C2-C10-O11 -170°; C2-C10-N12-C13 171° | 0.032 |
| 3 | H15-N1-C2-C3 -75°; N1-C2-C3-C4 -171°; C2-C3-C4-C5 71°; N1-C2-C10-O11 -26°; C2-C10-N12-C13 174° | 0.078 |
| 4 | H15-N1-C2-C3 -72°; N1-C2-C3-C4 175°; C2-C3-C4-C5 79°; N1-C2-C10-O11 -55°; C2-C10-N12-C13 167° | 0.110 |
| 5 | H15-N1-C2-C3 178°; N1-C2-C3-C4 61°; C2-C3-C4-C5 -91°; N1-C2-C10-O11 -12°; C2-C10-N12-C13 -173° | 0.155 |

OC(O)(F)CC1CC1

| conformer | shape | energy above the lowest (eV) |
| --- | --- | --- |
| 1 | H9-O1-C2-O3 43°; O1-C2-O3-H10 176°; O1-C2-C5-C6 178°; C2-C5-C6-C7 155° | 0.000 |
| 2 | H9-O1-C2-O3 -45°; O1-C2-O3-H10 -79°; O1-C2-C5-C6 66°; C2-C5-C6-C7 155° | 0.046 |
| 3 | H9-O1-C2-O3 50°; O1-C2-O3-H10 62°; O1-C2-C5-C6 -75°; C2-C5-C6-C7 146° | 0.108 |
| 4 | H9-O1-C2-O3 -53°; O1-C2-O3-H10 -57°; O1-C2-C5-C6 -178°; C2-C5-C6-C7 158° | 0.129 |

CC(C)(C)C[C@@H](O)[C@@H](O)[C@@H]1CO1

| conformer | shape | energy above the lowest (eV) |
| --- | --- | --- |
| 1 | C1-C2-C5-C6 61°; C2-C5-C6-O7 77°; C5-C6-O7-H25 171°; C5-C6-C8-O9 -175°; C6-C8-O9-H27 160°; hydrogen bond O7-H···O9 2.19 Å; hydrogen bond O9-H···O12 2.12 Å | 0.000 |
| 2 | C1-C2-C5-C6 -162°; C2-C5-C6-O7 170°; C5-C6-O7-H25 175°; C5-C6-C8-O9 -174°; C6-C8-O9-H27 162°; hydrogen bond O7-H···O9 2.18 Å; hydrogen bond O9-H···O12 2.13 Å | 0.073 |
| 3 | C1-C2-C5-C6 55°; C2-C5-C6-O7 70°; C5-C6-O7-H25 35°; C5-C6-C8-O9 59°; C6-C8-O9-H27 160°; hydrogen bond O9-H···O12 2.13 Å | 0.075 |
| 4 | C1-C2-C5-C6 -171°; C2-C5-C6-O7 85°; C5-C6-O7-H25 -64°; C5-C6-C8-O9 -177°; C6-C8-O9-H27 41°; hydrogen bond O9-H···O7 2.12 Å | 0.087 |
| 5 | C1-C2-C5-C6 -174°; C2-C5-C6-O7 82°; C5-C6-O7-H25 63°; C5-C6-C8-O9 174°; C6-C8-O9-H27 41°; hydrogen bond O7-H···O12 2.03 Å; hydrogen bond O9-H···O7 2.21 Å | 0.111 |

CC(C)(C)C[C@@H](O)[C@@H](O)[C@H]1CO1

| conformer | shape | energy above the lowest (eV) |
| --- | --- | --- |
| 1 | C1-C2-C5-C6 178°; C2-C5-C6-O7 73°; C5-C6-O7-H25 69°; C5-C6-C8-O9 -175°; C6-C8-O9-H27 29°; hydrogen bond O7-H···O12 2.06 Å; hydrogen bond O9-H···O7 2.08 Å | 0.000 |
| 2 | C1-C2-C5-C6 61°; C2-C5-C6-O7 76°; C5-C6-O7-H25 171°; C5-C6-C8-O9 -177°; C6-C8-O9-H27 170°; hydrogen bond O7-H···O9 2.20 Å | 0.022 |
| 3 | C1-C2-C5-C6 -56°; C2-C5-C6-O7 78°; C5-C6-O7-H25 76°; C5-C6-C8-O9 -64°; C6-C8-O9-H27 86°; hydrogen bond O9-H···O12 2.18 Å | 0.043 |
| 4 | C1-C2-C5-C6 -162°; C2-C5-C6-O7 167°; C5-C6-O7-H25 72°; C5-C6-C8-O9 -174°; C6-C8-O9-H27 30°; hydrogen bond O7-H···O12 2.05 Å; hydrogen bond O9-H···O7 2.06 Å | 0.064 |

CC(C)(C)C[C@@H](O)[C@H](O)[C@H]1CO1

| conformer | shape | energy above the lowest (eV) |
| --- | --- | --- |
| 1 | C1-C2-C5-C6 178°; C2-C5-C6-O7 74°; C5-C6-O7-H25 167°; C5-C6-C8-O9 -173°; C6-C8-O9-H27 -164°; hydrogen bond O7-H···O9 2.13 Å; hydrogen bond O9-H···O12 2.15 Å | 0.000 |
| 2 | C1-C2-C5-C6 -62°; C2-C5-C6-O7 72°; C5-C6-O7-H25 71°; C5-C6-C8-O9 -68°; C6-C8-O9-H27 -161°; hydrogen bond O9-H···O12 2.16 Å | 0.012 |
| 3 | C1-C2-C5-C6 -51°; C2-C5-C6-O7 89°; C5-C6-O7-H25 -63°; C5-C6-C8-O9 -172°; C6-C8-O9-H27 39°; hydrogen bond O9-H···O7 2.07 Å | 0.048 |
| 4 | C1-C2-C5-C6 176°; C2-C5-C6-O7 141°; C5-C6-O7-H25 74°; C5-C6-C8-O9 -69°; C6-C8-O9-H27 -162°; hydrogen bond O7-H···O9 2.21 Å; hydrogen bond O9-H···O12 2.17 Å | 0.055 |
| 5 | C1-C2-C5-C6 -177°; C2-C5-C6-O7 82°; C5-C6-O7-H25 -168°; C5-C6-C8-O9 67°; C6-C8-O9-H27 -170°; hydrogen bond O9-H···O12 2.24 Å | 0.082 |

CN(C)C#CCC=O

| conformer | shape | energy above the lowest (eV) |
| --- | --- | --- |
| 1 | C5-C6-C7-O8 138° | 0.000 |
| 2 | C5-C6-C7-O8 135° | 0.002 |
| 3 | C5-C6-C7-O8 0° | 0.045 |